Enthalpies of isomers of C7H12OS, computed (gas phase, 298.15 K, ±0.4 kcal/mol)

{"isomer": "O=C(S)C1CCCCC1", "delta_h_relative_to_the_lowest_isomer_listed_kcal_per_mol": 0.0}
{"isomer": "CC(=O)C1CCSCC1", "delta_h_relative_to_the_lowest_isomer_listed_kcal_per_mol": 6.7}
{"isomer": "C[C@H]1C[C@@H]2OCC[C@@H]2S1", "delta_h_relative_to_the_lowest_isomer_listed_kcal_per_mol": 12.0}
{"isomer": "C1CO[C@H]2CCS[C@H]2C1", "delta_h_relative_to_the_lowest_isomer_listed_kcal_per_mol": 12.1}
{"isomer": "C1C[C@H]2SCC[C@H]2CO1", "delta_h_relative_to_the_lowest_isomer_listed_kcal_per_mol": 14.9}
{"isomer": "C1C[C@H]2CCSC[C@@H]2O1", "delta_h_relative_to_the_lowest_isomer_listed_kcal_per_mol": 15.1}
{"isomer": "C1CS[C@H]2CCO[C@H]2C1", "delta_h_relative_to_the_lowest_isomer_listed_kcal_per_mol": 15.2}
{"isomer": "C1C[C@H]2CSCO[C@H]2C1", "delta_h_relative_to_the_lowest_isomer_listed_kcal_per_mol": 16.7}